Calculated effects of one substituent (isolated molecules, 298.15 K, from a machine-learned potential, ±2 kJ/mol)

Bond dissociation enthalpy

substituent: molecule, product, bond dissociation enthalpy (kJ/mol)
mercapto: CCN1CCC(S)CC1=O, CCN1[CH]CC(S)CC1=O + [H], 377.7
vinyl: C=CC1CCN(CC)C(=O)C1, C=CC1C[CH]N(CC)C(=O)C1 + [H], 377.8
cyclopropyl: CCN1CCC(C2CC2)CC1=O, CCN1[CH]CC(C2CC2)CC1=O + [H], 377.9
ethyl: CCC1CCN(CC)C(=O)C1, CCC1C[CH]N(CC)C(=O)C1 + [H], 378.0
acetyl: CCN1CCC(C(C)=O)CC1=O, CCN1[CH]CC(C(C)=O)CC1=O + [H], 378.0
methyl: CCN1CCC(C)CC1=O, CCN1[CH]CC(C)CC1=O + [H], 378.0
carboxy: CCN1CCC(C(=O)O)CC1=O, CCN1[CH]CC(C(=O)O)CC1=O + [H], 378.1
isopropyl: CCN1CCC(C(C)C)CC1=O, CCN1[CH]CC(C(C)C)CC1=O + [H], 378.1
H: CCN1CCCCC1=O, CCN1[CH]CCCC1=O + [H], 378.1
dimethylamino: CCN1CCC(N(C)C)CC1=O, CCN1[CH]CC(N(C)C)CC1=O + [H], 378.3
benzyl: CCN1CCC(Cc2ccccc2)CC1=O, CCN1[CH]CC(Cc2ccccc2)CC1=O + [H], 378.3
methylthio: CCN1CCC(SC)CC1=O, CCN1[CH]CC(SC)CC1=O + [H], 378.3
ethynyl: C#CC1CCN(CC)C(=O)C1, C#CC1C[CH]N(CC)C(=O)C1 + [H], 378.4
cyano: CCN1CCC(C#N)CC1=O, CCN1[CH]CC(C#N)CC1=O + [H], 378.5
amino: CCN1CCC(N)CC1=O, CCN1[CH]CC(N)CC1=O + [H], 378.5
methoxycarbonyl: CCN1CCC(C(=O)OC)CC1=O, CCN1[CH]CC(C(=O)OC)CC1=O + [H], 378.5
aminomethyl: CCN1CCC(CN)CC1=O, CCN1[CH]CC(CN)CC1=O + [H], 378.7
trifluoromethyl: CCN1CCC(C(F)(F)F)CC1=O, CCN1[CH]CC(C(F)(F)F)CC1=O + [H], 378.7
carbamoyl: CCN1CCC(C(N)=O)CC1=O, CCN1[CH]CC(C(N)=O)CC1=O + [H], 378.9
formyl: CCN1CCC(C=O)CC1=O, CCN1[CH]CC(C=O)CC1=O + [H], 379.0
tert-butyl: CCN1CCC(C(C)(C)C)CC1=O, CCN1[CH]CC(C(C)(C)C)CC1=O + [H], 379.2
chloro: CCN1CCC(Cl)CC1=O, CCN1[CH]CC(Cl)CC1=O + [H], 379.4
phenyl: CCN1CCC(c2ccccc2)CC1=O, CCN1[CH]CC(c2ccccc2)CC1=O + [H], 379.7
methylsulfonyl: CCN1CCC(S(C)(=O)=O)CC1=O, CCN1[CH]CC(S(C)(=O)=O)CC1=O + [H], 379.8
bromo: CCN1CCC(Br)CC1=O, CCN1[CH]CC(Br)CC1=O + [H], 380.0
acetoxy: CCN1CCC(OC(C)=O)CC1=O, CCN1[CH]CC(OC(C)=O)CC1=O + [H], 380.1
methoxy: CCN1CCC(OC)CC1=O, CCN1[CH]CC(OC)CC1=O + [H], 380.5
nitro: CCN1CCC([N+](=O)[O-])CC1=O, CCN1[CH]CC([N+](=O)[O-])CC1=O + [H], 380.7
fluoro: CCN1CCC(F)CC1=O, CCN1[CH]CC(F)CC1=O + [H], 380.9
hydroxy: CCN1CCC(O)CC1=O, CCN1[CH]CC(O)CC1=O + [H], 381.0
hydroxymethyl: CCN1CCC(CO)CC1=O, CCN1[CH]CC(CO)CC1=O + [H], 381.3
acetamido: CCN1CCC(NC(C)=O)CC1=O, CCN1[CH]CC(NC(C)=O)CC1=O + [H], 381.4

H: O=CCCC(=O)CCO, [CH]=O + [CH2]CC(=O)CCO, 355.9
methoxycarbonyl: COC(=O)C(=O)CCC(=O)CCO, COC(=O)[C]=O + [CH2]CC(=O)CCO, 362.9
methyl: CC(=O)CCC(=O)CCO, C[C]=O + [CH2]CC(=O)CCO, 363.1
propargyl: C#CCC(=O)CCC(=O)CCO, C#CC[C]=O + [CH2]CC(=O)CCO, 366.4
carboxy: O=C(CCO)CCC(=O)C(=O)O, [CH2]CC(=O)CCO + O=[C]C(=O)O, 373.6
hydroxy: O=C(O)CCC(=O)CCO, O=[C]O + [CH2]CC(=O)CCO, 390.6

Deprotonation enthalpy

substituent: molecule, product, deprotonation enthalpy (kJ/mol)
methylsulfonyl: CS(=O)(=O)CSCS(C)(=O)=O, CS(=O)(=O)[CH-]SCS(C)(=O)=O, 1429.7
nitro: CS(=O)(=O)CSC[N+](=O)[O-], CS(=O)(=O)[CH-]SC[N+](=O)[O-], 1430.5
cyano: CS(=O)(=O)CSCC#N, CS(=O)(=O)[CH-]SCC#N, 1433.2
carboxy: CS(=O)(=O)CSCC(=O)O, CS(=O)(=O)[CH-]SCC(=O)O, 1434.7
carbamoyl: CS(=O)(=O)CSCC(N)=O, CS(=O)(=O)[CH-]SCC(N)=O, 1438.1
acetamido: CC(=O)NCSCS(C)(=O)=O, CC(=O)NCS[CH-]S(C)(=O)=O, 1438.3
trifluoromethyl: CS(=O)(=O)CSCC(F)(F)F, CS(=O)(=O)[CH-]SCC(F)(F)F, 1450.8
bromo: CS(=O)(=O)CSCBr, CS(=O)(=O)[CH-]SCBr, 1452.4
chloro: CS(=O)(=O)CSCCl, CS(=O)(=O)[CH-]SCCl, 1456.5
hydroxymethyl: CS(=O)(=O)CSCCO, CS(=O)(=O)[CH-]SCCO, 1457.2
acetyl: CC(=O)CSCS(C)(=O)=O, CC(=O)CS[CH-]S(C)(=O)=O, 1457.2
formyl: CS(=O)(=O)CSCC=O, CS(=O)(=O)[CH-]SCC=O, 1457.6
hydroxy: CS(=O)(=O)CSCO, CS(=O)(=O)[CH-]SCO, 1457.6
2-hydroxyethyl: CS(=O)(=O)CSCCCO, CS(=O)(=O)[CH-]SCCCO, 1458.2
mercapto: CS(=O)(=O)CSCS, CS(=O)(=O)[CH-]SCS, 1460.1
fluoro: CS(=O)(=O)CSCF, CS(=O)(=O)[CH-]SCF, 1464.4
methoxycarbonyl: COC(=O)CSCS(C)(=O)=O, COC(=O)CS[CH-]S(C)(=O)=O, 1465.1
ethynyl: C#CCSCS(C)(=O)=O, C#CCS[CH-]S(C)(=O)=O, 1466.9
acetoxy: CC(=O)OCSCS(C)(=O)=O, CC(=O)OCS[CH-]S(C)(=O)=O, 1467.1
amino: CS(=O)(=O)CSCN, CS(=O)(=O)[CH-]SCN, 1467.3
aminomethyl: CS(=O)(=O)CSCCN, CS(=O)(=O)[CH-]SCCN, 1469.5
benzyl: CS(=O)(=O)CSCCc1ccccc1, CS(=O)(=O)[CH-]SCCc1ccccc1, 1471.2
phenyl: CS(=O)(=O)CSCc1ccccc1, CS(=O)(=O)[CH-]SCc1ccccc1, 1472.9
methylthio: CSCSCS(C)(=O)=O, CSCS[CH-]S(C)(=O)=O, 1474.9
methoxy: COCSCS(C)(=O)=O, COCS[CH-]S(C)(=O)=O, 1477.2
isopropyl: CC(C)CSCS(C)(=O)=O, CC(C)CS[CH-]S(C)(=O)=O, 1477.3
vinyl: C=CCSCS(C)(=O)=O, C=CCS[CH-]S(C)(=O)=O, 1481.2
ethyl: CCCSCS(C)(=O)=O, CCCS[CH-]S(C)(=O)=O, 1481.6
tert-butyl: CC(C)(C)CSCS(C)(=O)=O, CC(C)(C)CS[CH-]S(C)(=O)=O, 1482.1
methyl: CCSCS(C)(=O)=O, CCS[CH-]S(C)(=O)=O, 1482.4
dimethylamino: CN(C)CSCS(C)(=O)=O, CN(C)CS[CH-]S(C)(=O)=O, 1484.3
cyclopropyl: CS(=O)(=O)CSCC1CC1, CS(=O)(=O)[CH-]SCC1CC1, 1486.7
H: CSCS(C)(=O)=O, CS[CH-]S(C)(=O)=O, 1487.0